Distorted molecules: calculated positions (Å) and forces (kJ/mol/Å, ±0.9); atoms in the order of the SMILES, hydrogens last

# NC(=O)/C=C\[C@H](O)[N+](=O)[O-]

Energy above the relaxed shape: 46.0 kJ/mol

atom x y z Fx Fy Fz
N1 0.037 -1.772 2.285 3.0 4.3 3.5
C2 0.301 -0.829 1.355 -3.9 -6.1 -1.9
O3 0.957 0.167 1.636 0.2 4.6 2.4
C4 -0.279 -1.124 0.020 -0.6 -2.6 1.7
C5 -0.229 -0.382 -1.093 -5.5 17.0 -3.0
C6 0.432 0.950 -1.355 -7.2 29.0 46.2
O7 1.523 1.295 -0.639 18.2 -2.3 6.0
N8 -0.721 2.034 -1.092 -60.4 -554.0 -872.6
O9 -1.562 1.990 -2.061 91.5 54.6 182.4
O10 -0.724 2.655 -0.167 -22.3 445.0 628.3
H11 0.363 -1.617 3.222 -0.2 -0.7 -2.0
H12 -0.532 -2.571 2.088 -1.6 -2.1 -1.0
H13 -0.835 -2.051 -0.047 1.2 -0.3 0.7
H14 -0.770 -0.760 -1.951 1.2 1.2 1.3
H15 0.653 1.035 -2.415 -18.0 18.6 6.4
H16 1.387 1.032 0.296 4.2 -6.2 1.6

# CS/C=C\C=C/O

Energy above the relaxed shape: 18.0 kJ/mol

atom x y z Fx Fy Fz
C1 1.058 1.660 0.391 162.0 -156.0 -78.1
S2 0.640 1.262 -1.331 -21.5 -3.7 22.4
C3 -0.998 0.631 -1.180 -41.9 -4.8 14.1
C4 -1.494 -0.281 -0.304 149.9 70.5 -97.6
C5 -0.778 -1.143 0.598 -297.4 60.7 160.4
C6 0.389 -1.706 0.532 283.2 -123.3 -31.4
O7 1.336 -1.581 -0.425 -8.1 9.0 -8.9
H8 2.070 2.066 0.302 -27.4 19.7 15.4
H9 1.152 0.741 0.985 -27.6 33.9 -10.2
H10 0.380 2.343 0.796 -91.4 94.7 56.1
H11 -1.688 1.100 -1.874 5.2 -4.0 8.1
H12 -2.542 -0.398 -0.341 -100.3 -16.5 7.4
H13 -1.357 -1.456 1.487 30.5 14.7 -60.0
H14 0.714 -2.412 1.302 -13.0 29.4 -25.8
H15 1.157 -0.816 -1.014 -2.3 -24.3 28.1